Molecules in contact, computed (isolated molecules, best geometry found, against the relaxed molecules far apart, ±0.004 eV)

pair: energy gained on contact (eV), closest contact
- F[C@@H]([SiH3])Cl with CF: 0.154, H···F 2.39 Å
- NN with C1=CCC=C1: 0.158, H···C 2.65 Å
- COCBr with ClC(Cl)Cl: 0.194, O···H 2.22 Å
- O[C@@H]1C=C1S with CCO: 0.271, H···O 1.87 Å
- CC(=O)[C@@H](C)Br with CO: 0.275, O···H 1.93 Å
- CCCC(=O)O with CSC: 0.313, H···S 2.27 Å